Bonds broken and formed (computed, isolated molecules, 298.15 K, bond dissociation enthalpies in kJ/mol, from a machine-learned potential, ±2 kJ/mol):

CC(=O)OC1CCCC(C(C)C)O1 + C (methane) -> CC (ethane) + CCC1CCCC(OC(C)=O)O1; broken C-C in CC(=O)OC1CCCC(C(C)C)O1 372.9, C-H in C (methane) 438.0; formed C-C in CC (ethane) 376.5, C-H in CCC1CCCC(OC(C)=O)O1 419.2; ΔH 810.9 - 795.7 = 15.2 kJ/mol

CSC(C)=S + [H][H] (hydrogen) -> C (methane) + CSC=S; broken C-C in CSC(C)=S 341.4, H-H in [H][H] (hydrogen) 435.4; formed C-H in C (methane) 438.0, C-H in CSC=S 356.6; ΔH 776.8 - 794.6 = -17.8 kJ/mol